Bond strengths of O=C(CCl)OCO (calculated, isolated molecules, 298.15 K, ±0.4 kcal/mol)

bond	radicals formed	bond dissociation enthalpy (kcal/mol)
O-H	[O]COC(=O)CCl + [H] (hydrogen atom)	107.5
C-O	[CH2]OC(=O)CCl + [OH] (hydroxyl radical)	100.9
C-H	O=C(CCl)O[CH]O + [H] (hydrogen atom)	98.5
C-O	O=[C]CCl + [O]CO	97.3
C-O	[O]C(=O)CCl + [CH2]O	93.6
C-H	O=C([CH]Cl)OCO + [H] (hydrogen atom)	91.3
C-C	O=[C]OCO + [CH2]Cl	88.4
C-Cl	[CH2]C(=O)OCO + [Cl] (chlorine atom)	76.0